**Reaction enthalpies from bond strengths, computed (isolated molecules, 298.15 K, bond dissociation enthalpies in kcal/mol, machine-learned potential, ±0.5 kcal/mol)**

C#CCC(CC=C)=NO + hydrogen chloride, Cl -> C#CC(Cl)C(CC=C)=NO + hydrogen, [H][H]
Broken: C-H in C#CCC(CC=C)=NO 79.9, Cl-H in hydrogen chloride, Cl 103.0
Formed: C-Cl in C#CC(Cl)C(CC=C)=NO 59.4, H-H in hydrogen, [H][H] 104.1
ΔH = 182.9 - 163.5 = 19.4 kcal/mol

C=CCC(=NO)S(C)(=O)=O + chloromethane, CCl -> methane, C + C=CC(Cl)C(=NO)S(C)(=O)=O
Broken: H-C in C=CCC(=NO)S(C)(=O)=O 79.1, C-Cl in chloromethane, CCl 83.6
Formed: H-C in methane, C 104.7, C-Cl in C=CC(Cl)C(=NO)S(C)(=O)=O 57.6
ΔH = 162.7 - 162.3 = 0.4 kcal/mol